Geometry, calculated (isolated molecules, Å, at the energy minimum)

15
C4H9BrSi
H 1.8969 0.3650 -1.1721
C -0.1459 -0.3904 -1.4880
Br -2.5807 0.8548 -0.3026
Si -0.2017 -0.4197 1.8545
H 1.6166 -1.1545 -0.3036
H -0.0849 -0.3250 -2.5707
H 1.0247 -0.7662 2.6037
H 0.8260 1.5129 0.7413
H -0.5127 1.7606 -1.2783
C -0.6843 0.8316 -0.7434
H -0.8423 -1.6704 1.4014
C 1.1503 -0.2370 -0.6584
C 0.3426 0.6043 0.3803
H -0.6899 -1.2885 -1.2046
H -1.1146 0.3225 2.7406
SMILES: [SiH3][C@H]1CC[C@H]1Br

22
C7H14Si
H 0.0568 0.9752 1.4233
H 3.3335 0.3987 -1.4909
H 0.4455 -2.5253 -1.5887
C 0.9413 -1.9088 -0.8401
H -0.6289 -2.5307 0.6731
C -1.5879 1.8713 0.2596
H 2.6068 0.2858 0.7867
H 1.9594 -2.2736 -0.7067
C 0.0780 -1.7414 0.4274
H 0.6957 -1.5329 1.3010
C 0.7409 -0.3916 -1.1312
H 1.8773 2.0952 -0.6105
H -2.9033 0.2305 0.9812
H -1.3207 2.8682 0.5743
Si 2.1922 0.6517 -0.5860
C -0.7543 0.7218 0.7500
C -0.4848 -0.4305 -0.1645
H -2.2426 1.2920 2.3044
H 0.5036 -0.1403 -2.1667
H -1.9813 1.8005 -0.7442
C -2.1403 0.9284 1.2938
H -1.3866 -0.6444 -0.7454
SMILES: [SiH3][C@H]1CC[C@H]1C1CC1